## Electron affinities of radicals, calculated (isolated molecules, 298.15 K, ±0.5 kcal/mol)

radical	anion	electron affinity (kcal/mol)
CS(=O)(=O)[CH]OC(=O)OCN	CS(=O)(=O)[CH-]OC(=O)OCN	51.0
CP(C)(=O)C[CH]S(C)(=O)=O	CP(C)(=O)C[CH-]S(C)(=O)=O	56.0
[CH2]S(=O)(=O)CCP(C)(C)=O	[CH2-]S(=O)(=O)CCP(C)(C)=O	59.4
[CH2]S(=O)(=O)COC(=O)OCN	[CH2-]S(=O)(=O)COC(=O)OCN	63.0